**Conformers (calculated, gas phase, atoms numbered as in the SMILES, hydrogens last, machine-learned potential, ±0.1 kcal/mol)**

FC(F)(F)CCC[C@H]1CO1:

| conformer | shape | ΔE (kcal/mol) |
| --- | --- | --- |
| 1 | F1-C2-C5-C6 -60°; C2-C5-C6-C7 179°; C5-C6-C7-C8 62°; C6-C7-C8-C9 -151° | 0.00 |
| 2 | F1-C2-C5-C6 -60°; C2-C5-C6-C7 177°; C5-C6-C7-C8 178°; C6-C7-C8-C9 -144° | 0.46 |
| 3 | F1-C2-C5-C6 60°; C2-C5-C6-C7 178°; C5-C6-C7-C8 179°; C6-C7-C8-C9 92° | 0.80 |
| 4 | F1-C2-C5-C6 179°; C2-C5-C6-C7 -178°; C5-C6-C7-C8 -65°; C6-C7-C8-C9 98° | 0.98 |
| 5 | F1-C2-C5-C6 -60°; C2-C5-C6-C7 -175°; C5-C6-C7-C8 -64°; C6-C7-C8-C9 -137° | 1.00 |

CC(=O)N[C@H]1CCC[C@@H](OS(=O)(=O)O)C1:

| conformer | shape | ΔE (kcal/mol) |
| --- | --- | --- |
| 1 | C1-C2-N4-C5 177°; C2-N4-C5-C6 161°; C8-C9-O10-S11 -95°; C9-O10-S11-O12 41°; O10-S11-O14-H28 -80°; N4 on C5 equatorial; O10 on C9 equatorial | 0.00 |
| 2 | C1-C2-N4-C5 -179°; C2-N4-C5-C6 77°; C8-C9-O10-S11 -142°; C9-O10-S11-O12 -40°; O10-S11-O14-H28 84°; N4 on C5 equatorial; O10 on C9 equatorial | 0.26 |
| 3 | C1-C2-N4-C5 177°; C2-N4-C5-C6 159°; C8-C9-O10-S11 -71°; C9-O10-S11-O12 -160°; O10-S11-O14-H28 87°; N4 on C5 equatorial; O10 on C9 equatorial | 0.86 |
| 4 | C1-C2-N4-C5 -175°; C2-N4-C5-C6 -64°; C8-C9-O10-S11 -140°; C9-O10-S11-O12 -174°; O10-S11-O14-H28 82°; N4 on C5 equatorial; O10 on C9 equatorial | 1.60 |

COCCC(C(=O)O)C(=O)O:

| conformer | shape | ΔE (kcal/mol) |
| --- | --- | --- |
| 1 | C1-O2-C3-C4 -178°; O2-C3-C4-C5 60°; C3-C4-C5-C6 130°; C4-C5-C6-O7 -45°; C5-C6-O8-H20 -7°; hydrogen bond O8-H···O10 1.66 Å; hydrogen bond O11-H···O2 1.68 Å | 0.00 |
| 2 | C1-O2-C3-C4 173°; O2-C3-C4-C5 -55°; C3-C4-C5-C6 71°; C4-C5-C6-O7 -132°; C5-C6-O8-H20 180°; hydrogen bond O11-H···O7 1.70 Å | 0.42 |
| 3 | C1-O2-C3-C4 178°; O2-C3-C4-C5 -59°; C3-C4-C5-C6 -64°; C4-C5-C6-O7 -49°; C5-C6-O8-H20 179° | 1.91 |
| 4 | C1-O2-C3-C4 -82°; O2-C3-C4-C5 -51°; C3-C4-C5-C6 -55°; C4-C5-C6-O7 128°; C5-C6-O8-H20 -179°; hydrogen bond O11-H···O7 1.74 Å | 2.21 |